Conformers (calculated, gas phase, atoms numbered as in the SMILES, hydrogens last, ±0.1 kcal/mol)

C#CC(=C)O[C@@H](C[C@@]1(S)CC[C@@H]1NC)OCC:

conformer  shape                                                                                       ΔE (kcal/mol)
1          C2-C3-O5-C6 -27°; C3-O5-C6-C7 141°; O5-C6-C7-C8 -72°; C6-C7-C8-S9 -63°; C7-C8-S9-H24 -64°   0.00
2          C2-C3-O5-C6 158°; C3-O5-C6-C7 128°; O5-C6-C7-C8 -65°; C6-C7-C8-S9 -61°; C7-C8-S9-H24 -110°  1.56
3          C2-C3-O5-C6 46°; C3-O5-C6-C7 91°; O5-C6-C7-C8 -178°; C6-C7-C8-S9 156°; C7-C8-S9-H24 161°    1.74
4          C2-C3-O5-C6 147°; C3-O5-C6-C7 129°; O5-C6-C7-C8 -74°; C6-C7-C8-S9 -62°; C7-C8-S9-H24 177°   2.03
5          C2-C3-O5-C6 -34°; C3-O5-C6-C7 177°; O5-C6-C7-C8 -77°; C6-C7-C8-S9 -175°; C7-C8-S9-H24 178°  3.07

C#CC(=C)O[C@@H](C[C@@]1(S)CC[C@H]1NC)OCC:

conformer  shape                                                                                                                       ΔE (kcal/mol)
1          C2-C3-O5-C6 -31°; C3-O5-C6-C7 140°; O5-C6-C7-C8 -78°; C6-C7-C8-S9 -60°; C7-C8-S9-H24 -66°                                   0.00
2          C2-C3-O5-C6 -41°; C3-O5-C6-C7 174°; O5-C6-C7-C8 -82°; C6-C7-C8-S9 -66°; C7-C8-S9-H24 179°                                   0.45
3          C2-C3-O5-C6 151°; C3-O5-C6-C7 129°; O5-C6-C7-C8 -75°; C6-C7-C8-S9 -59°; C7-C8-S9-H24 -44°                                   0.86
4          C2-C3-O5-C6 41°; C3-O5-C6-C7 78°; O5-C6-C7-C8 -173°; C6-C7-C8-S9 -84°; C7-C8-S9-H24 53°                                     1.10
5          C2-C3-O5-C6 172°; C3-O5-C6-C7 87°; O5-C6-C7-C8 -162°; C6-C7-C8-S9 53°; C7-C8-S9-H24 171°; hydrogen bond N13-H···O15 2.09 Å  1.63